Tautomeric equilibria (calculated, isolated molecules, 298.15 K, ±0.013 to 0.03 eV)

| tautomer A | tautomer B | ΔH (A to B) (eV) | ΔG (A to B) (eV) | B at equilibrium (%) |
| --- | --- | --- | --- | --- |
| C#CC(NC(=O)c1ccccc1)S(C)(=O)=O | C#CC(N=C(O)c1ccccc1)S(C)(=O)=O | 0.415 | 0.446 | <1 |
| CC(=O)C1CCC(Br)CC1N | CC(O)=C1CCC(Br)CC1N | 0.540 | 0.568 | <1 |
| CC(=O)C1CCC(Br)CC1N | C=C(O)C1CCC(Br)CC1N | 0.475 | 0.537 | <1 |
| C=C(C)CC(=S)OC | C=C(C)C=C(S)OC | 0.543 | 0.529 | <1 |
| O=CC1CCN([N+](=O)[O-])CC1 | O=[N+]([O-])N1CCC(=CO)CC1 | 0.293 | 0.304 | <1 |
| C#CCC(=O)CF | C#CCC(O)=CF | 0.332 | 0.360 | <1 |
| C#CCC(=O)CF | C#CC=C(O)CF | 0.068 | 0.096 | 2 |
| CC(=O)c1ccc(C(C)C)nn1 | C=C(O)c1ccc(C(C)C)nn1 | 0.369 | 0.408 | <1 |
| O=C(CF)C[N+](=O)[O-] | [O-][N+](O)=C=C(O)CF | 1.929 | 1.900 | <1 |
| O=C(CF)C[N+](=O)[O-] | [O-][N+](O)=CC(O)=CF | 0.608 | 0.634 | <1 |
| O=C(CF)C[N+](=O)[O-] | O=[N+]([O-])CC(O)=CF | 0.306 | 0.309 | <1 |
| O=C(CF)C[N+](=O)[O-] | O=[N+]([O-])C=C(O)CF | -0.053 | -0.011 | 60 |
| COC(=O)CNC(=O)OCBr | COC(O)=CN=C(O)OCBr | 1.733 | 1.739 | <1 |
| COC(=O)CNC(=O)OCBr | COC(O)=CNC(=O)OCBr | 1.088 | 1.098 | <1 |
| COC(=O)CNC(=O)OCBr | COC(=O)CN=C(O)OCBr | 0.773 | 0.816 | <1 |
| C=CCNC(=O)OCC(C)C | C=CCN=C(O)OCC(C)C | 0.844 | 0.864 | <1 |
| C=C(CC(C)(CN)c1ncc(N)s1)C(C)=O | C=C(O)C(=C)CC(C)(CN)c1ncc(N)s1 | 0.536 | 0.565 | <1 |
| CNC(=O)OC | CN=C(O)OC | 0.826 | 0.847 | <1 |
| O=C(O)CO[N+](=O)[O-] | O=[N+]([O-])OC=C(O)O | 0.996 | 0.968 | <1 |